## Electron affinities of radicals (computed, isolated molecules, 298.15 K, ±0.5 kcal/mol)

radical                           anion                              electron affinity (kcal/mol)
CO[CH]C(=O)N(C)CC#N               CO[CH-]C(=O)N(C)CC#N               40.2
CC(C)CC[O]                        CC(C)CC[O-]                        43.0
COCC(=O)N(C)[CH]C#N               COCC(=O)N(C)[CH-]C#N               43.3
[CH2]C(=O)OCCc1ccc(C(F)(F)F)cc1   [CH2-]C(=O)OCCc1ccc(C(F)(F)F)cc1   49.7
O=C([CH]C1CC1)C[N+](=O)[O-]       O=C([CH-]C1CC1)C[N+](=O)[O-]       52.1
[CH2]C(=O)c1cccc(C(=O)OCC(C)C)c1  [CH2-]C(=O)c1cccc(C(=O)OCC(C)C)c1  52.2
[C]#Cc1cnc(C2CC2)cn1              [C-]#Cc1cnc(C2CC2)cn1              80.4
NCCCOP([O])(=O)O                  NCCCOP(=O)([O-])O                  98.8